Calculated forces (±0.009 eV/Å), one bond to hydrogen stretched or pressed. Atoms in the order of the SMILES, hydrogens last

molecule                           bond     relaxed length (Å)  length (Å)  force on H, away from its neighbour (eV/Å)  energy above the relaxed shape (eV)
C=C[C@H](C[C@H](C=C)C(=O)OC)N(C)C  C13–H28  1.09                1.20        -2.63                                       0.16
C=CC/C=C\[C@@H](O)CO               C1–H10   1.09                1.30        -4.20                                       0.56